Computed forces (±9 meV/Å), one bond to hydrogen stretched or pressed. Atoms in the order of the SMILES, hydrogens last

molecule	bond	relaxed length (Å)	length (Å)	force on H, away from its neighbour (meV/Å)	energy above the relaxed shape (meV)
C=C=CCCCO	C5–H14	1.093	1.006	3637	146
C=C[C@H]([SiH3])S/C=C/C(C)C	C10–H26	1.091	1.004	3701	149
N/C=C\OCCF	C5–H13	1.088	1.197	-2663	160
C=CO[C@H]([SiH3])/C=C\c1ccco1	Si5–H18	1.476	1.358	2806	151